Computed proton affinities (isolated molecules, 298.15 K, ±0.6 kcal/mol)

CS(=O)C1C=CC(Br)C=C1:

ion formed: atom | proton affinity (kcal/mol)
CS(=[OH+])C1C=CC(Br)C=C1: O | 214.3

COc1ccc(C(N)(O)CC2CCC2)cc1:

COc1ccc(C([NH3+])(O)CC2CCC2)cc1: N | 225.2
C[OH+]c1ccc(C(N)(O)CC2CCC2)cc1: O | 191.0

CCCNc1cccc(C(C)(C)C)c1:

CCC[NH2+]c1cccc(C(C)(C)C)c1: N | 225.0

NCc1cccc(C(=O)Cc2ccccc2)c1:

[NH3+]Cc1cccc(C(=O)Cc2ccccc2)c1: N | 223.5
NCc1cccc(C(=[OH+])Cc2ccccc2)c1: O | 215.1

NC=CC1CC1c1ccncc1:

NC=CC1CC1c1cc[nH+]cc1: N | 232.4
[NH3+]C=CC1CC1c1ccncc1: N | 209.8

COC(=O)c1cccc(NC(=O)CS)c1:

COC(=O)c1cccc(NC(=[OH+])CS)c1: O | 210.6
COC(=[OH+])c1cccc(NC(=O)CS)c1: O | 207.1
C[OH+]C(=O)c1cccc(NC(=O)CS)c1: O | 185.2

CC(N)(C#N)C(=O)O:

CC([NH3+])(C#N)C(=O)O: N | 203.0
CC(N)(C#[NH+])C(=O)O: N | 189.4

COC(=O)CN=CCC(C)=O:

COC(=O)C[NH+]=CCC(C)=O: N | 228.1
COC(=[OH+])CN=CCC(C)=O: O | 217.1